Calculated geometry (isolated molecules, Å, at the energy minimum)

C/C(O)=C/c1ccncc1, C8H9NO:

Rotational constants (GHz): 3.741, 0.755, 0.655

19
C/C(O)=C/c1ccncc1 C8H9NO
H -1.73 0.82 -0.61
N -0.40 -0.71 -3.29
H 1.31 1.03 3.19
O -1.40 -0.20 1.80
H 0.24 -0.23 3.85
C -0.99 0.27 -1.18
H 1.68 0.68 0.89
H -1.61 -0.54 0.92
C 0.29 0.64 3.19
H 2.19 -0.83 -1.15
H -2.25 0.10 -2.90
C -1.27 -0.10 -2.48
C 0.66 0.36 0.73
H -0.38 1.40 3.59
C 0.81 -0.94 -2.79
C 1.19 -0.61 -1.49
C 0.27 0.01 -0.64
C -0.13 0.27 1.81
H 1.52 -1.42 -3.45

Cc1cc(CO)cc(C(=O)[C@]2(O)CCCC[C@H]2C=O)c1NO, C16H21NO5:

Rotational constants (GHz): 0.390, 0.246, 0.184

43
Cc1cc(CO)cc(C(=O)[C@]2(O)CCCC[C@H]2C=O)c1NO C16H21NO5
C 0.05 -1.36 3.05
C 0.98 -0.59 0.55
C 0.59 0.75 -1.70
H -1.43 1.29 -3.53
C 0.22 3.17 -2.32
H 1.74 -0.04 -3.01
N 1.68 -2.94 0.15
C -0.93 0.57 -1.57
H -0.06 -4.37 2.25
C -1.29 2.97 -2.18
C -1.68 1.53 -2.49
H 2.07 -2.55 -0.70
H -1.60 3.22 -1.17
H -0.29 -1.66 4.03
C 1.09 -1.94 0.96
H -2.40 -1.01 -2.09
H 0.04 1.83 3.74
H 2.05 2.31 -1.55
H 0.09 -3.50 -0.77
H -2.45 0.90 2.86
C 0.98 2.21 -1.40
C 0.61 -2.33 2.22
C -1.34 -0.86 -1.82
C 1.40 -0.22 -0.83
C -0.04 -0.03 2.67
H -1.23 0.78 -0.54
H 0.66 -3.80 3.76
H -1.82 3.65 -2.86
O -1.81 1.60 3.02
H 0.76 2.47 -0.36
H 0.49 4.20 -2.07
O 0.74 -3.95 -0.21
C 0.42 0.34 1.42
O -0.61 -1.81 -1.71
H 0.52 2.99 -3.35
H 0.34 1.38 1.13
C 0.73 -3.75 2.68
C -0.65 1.01 3.58
O 2.40 -0.71 -1.34
H -0.87 0.56 4.55
H -2.75 1.39 -2.36
O 0.93 0.48 -3.05
H 1.67 -4.18 2.35

Cc1cc(CO)cc(C(=O)[C@]2(O)CCCC[C@@H]2C=O)c1NO, C16H21NO5:

Rotational constants (GHz): 0.423, 0.240, 0.201

43
Cc1cc(CO)cc(C(=O)[C@]2(O)CCCC[C@@H]2C=O)c1NO C16H21NO5
H -3.79 -0.62 -0.48
H -4.30 -1.20 1.86
H -2.99 2.11 0.62
C -3.86 0.18 0.26
H 2.16 2.81 0.34
C 1.81 0.86 0.03
C -1.17 -0.15 -1.12
H 3.79 1.84 -2.58
H 1.30 -2.46 0.49
C 1.31 -0.32 0.59
O -1.05 -1.35 -1.09
H 2.62 -3.75 -1.07
H -3.02 1.67 -1.08
H 2.39 2.75 -2.01
H -0.74 1.63 -0.10
O 1.32 2.12 1.95
H -1.18 0.91 3.23
C -3.60 -0.39 1.65
H -1.16 0.38 -2.09
C 3.19 2.07 -1.70
C 2.47 -1.62 -1.10
H -3.78 0.39 2.39
C 2.67 -2.94 -1.79
O -1.29 1.28 2.35
O 1.70 -3.13 -2.82
C -2.86 1.28 -0.07
C -2.17 -0.90 1.78
C -1.15 0.18 1.43
H 0.84 -2.88 -2.46
C 1.69 -1.55 0.04
C -1.41 0.77 0.05
H 3.83 2.60 -1.00
C 2.64 0.81 -1.10
C 0.28 -0.39 1.67
H -1.97 -1.25 2.79
H -2.01 -1.75 1.11
H 3.63 -2.98 -2.29
C 2.93 -0.43 -1.66
O 0.48 -0.96 2.71
H 3.54 -0.47 -2.56
H 0.36 2.18 2.10
N 1.45 2.12 0.54
H -4.88 0.57 0.19

N#CCCSC(=O)CC1CCC1, C9H13NOS:

Rotational constants (GHz): 1.201, 0.501, 0.406

25
N#CCCSC(=O)CC1CCC1 C9H13NOS
O 0.06 -1.28 1.88
H -0.08 -4.06 -0.78
S 0.90 -1.94 -0.53
H 2.26 0.30 0.07
N -2.37 -2.05 -2.63
H 2.05 0.45 1.83
H -2.39 -3.60 0.10
H 2.10 2.84 -0.08
C -0.16 1.61 -0.70
H 0.22 3.70 -1.48
H 1.24 3.56 1.29
H -0.87 3.59 -0.08
H -1.16 1.20 -0.79
H -1.90 -1.96 0.49
C -1.73 -2.78 -0.20
C 1.14 2.90 0.43
C -0.01 3.14 -0.57
C 1.53 0.33 0.88
H 0.46 1.22 -1.50
C 0.56 1.48 0.66
C 0.76 -0.96 0.95
C -2.10 -2.37 -1.55
H -0.07 -3.56 0.92
C -0.28 -3.24 -0.10
H -0.16 1.51 1.48

CC(=O)N/C=C/COO, C5H9NO3:

Rotational constants (GHz): 4.293, 0.600, 0.574

18
CC(=O)N/C=C/COO C5H9NO3
H -1.23 0.72 2.77
O -1.24 -0.09 3.29
H 0.10 1.86 -3.04
H 1.72 -1.25 2.90
C -0.35 0.90 -3.29
H -0.60 -1.21 0.15
C -0.60 0.04 -2.08
O -1.40 -0.87 -2.08
O 0.16 -0.25 3.59
H -1.30 1.06 -3.80
C 0.74 -0.97 2.51
H 0.15 -1.88 2.33
C 0.86 -0.15 1.27
N 0.18 0.33 -0.99
H 0.31 0.37 -3.97
C 0.12 -0.40 0.19
H 0.83 1.10 -1.05
H 1.56 0.67 1.28